# Conformers (computed, isolated molecules, atoms numbered as in the SMILES, hydrogens last, ±0.4 kJ/mol)

## C=C(C)/C=C\C=C\Cc1ccccc1

{"conformer": "1", "shape": "C1-C2-C4-C5 -180°; C4-C5-C6-C7 -180°; C6-C7-C8-C9 0°; C7-C8-C9-C10 89°", "relative_energy_kj_per_mol": 0.0}
{"conformer": "2", "shape": "C1-C2-C4-C5 -180°; C4-C5-C6-C7 -180°; C6-C7-C8-C9 120°; C7-C8-C9-C10 116°", "relative_energy_kj_per_mol": 3.1}
{"conformer": "3", "shape": "C1-C2-C4-C5 -179°; C4-C5-C6-C7 179°; C6-C7-C8-C9 118°; C7-C8-C9-C10 111°", "relative_energy_kj_per_mol": 3.3}
{"conformer": "4", "shape": "C1-C2-C4-C5 45°; C4-C5-C6-C7 -176°; C6-C7-C8-C9 -3°; C7-C8-C9-C10 88°", "relative_energy_kj_per_mol": 3.7}
{"conformer": "5", "shape": "C1-C2-C4-C5 47°; C4-C5-C6-C7 -177°; C6-C7-C8-C9 116°; C7-C8-C9-C10 105°", "relative_energy_kj_per_mol": 5.3}

## C[Si](C)(C)NC(=O)NN

{"conformer": "1", "shape": "C1-Si2-N5-C6 60°; Si2-N5-C6-O7 2°; N5-C6-N8-N9 -16°; C6-N8-N9-H21 138°", "relative_energy_kj_per_mol": 0.0}
{"conformer": "2", "shape": "C1-Si2-N5-C6 -61°; Si2-N5-C6-O7 0°; N5-C6-N8-N9 169°; C6-N8-N9-H21 91°", "relative_energy_kj_per_mol": 2.3}
{"conformer": "3", "shape": "C1-Si2-N5-C6 55°; Si2-N5-C6-O7 -156°; N5-C6-N8-N9 172°; C6-N8-N9-H21 -21°", "relative_energy_kj_per_mol": 10.3}
{"conformer": "4", "shape": "C1-Si2-N5-C6 -179°; Si2-N5-C6-O7 -2°; N5-C6-N8-N9 18°; C6-N8-N9-H21 42°", "relative_energy_kj_per_mol": 10.6}

## CC/C=N/COC

{"conformer": "1", "shape": "C1-C2-C3-N4 0°; C3-N4-C5-O6 0°; N4-C5-O6-C7 -179°", "relative_energy_kj_per_mol": 0.0}
{"conformer": "2", "shape": "C1-C2-C3-N4 0°; C3-N4-C5-O6 -128°; N4-C5-O6-C7 -68°", "relative_energy_kj_per_mol": 1.7}
{"conformer": "3", "shape": "C1-C2-C3-N4 -119°; C3-N4-C5-O6 -127°; N4-C5-O6-C7 -69°", "relative_energy_kj_per_mol": 3.6}
{"conformer": "4", "shape": "C1-C2-C3-N4 119°; C3-N4-C5-O6 -126°; N4-C5-O6-C7 -68°", "relative_energy_kj_per_mol": 3.7}

## NC(=O)CC(=O)C(=O)CC(=O)O

{"conformer": "1", "shape": "H13-N1-C2-O3 2°; N1-C2-C4-C5 7°; C2-C4-C5-O6 -105°; C4-C5-C7-O8 14°; C5-C7-C9-C10 60°; hydrogen bond N1-H···O11 2.03 Å", "relative_energy_kj_per_mol": 0.0}
{"conformer": "2", "shape": "H13-N1-C2-O3 -169°; N1-C2-C4-C5 -28°; C2-C4-C5-O6 22°; C4-C5-C7-O8 32°; C5-C7-C9-C10 62°; hydrogen bond N1-H···O6 2.01 Å", "relative_energy_kj_per_mol": 0.8}
{"conformer": "3", "shape": "H13-N1-C2-O3 7°; N1-C2-C4-C5 158°; C2-C4-C5-O6 117°; C4-C5-C7-O8 -6°; C5-C7-C9-C10 69°", "relative_energy_kj_per_mol": 4.0}